Isomers of C14H15N (calculated, gas phase, 298.15 K, ±0.7 kcal/mol):

isomer,ΔH relative to the lowest isomer listed (kcal/mol)
c1ccc2c(NCC3CC3)cccc2c1,25.4
CC(C)c1cccnc1-c1ccccc1,7.3
CCc1ncccc1Cc1ccccc1,6.7
CCc1cccnc1Cc1ccccc1,6.5
CCc1cc(Cc2ccccc2)ccn1,6.3
CCc1cc(-c2ccccc2)cc(C)n1,0.0